# Computed conformers (gas phase, atoms numbered as in the SMILES, hydrogens last, ±0.004 eV)

## O=C[C@@H]1N[C@H](Cl)OC[C@H]1C(F)F

conformer,shape,energy above the lowest (eV)
1,O1-C2-C3-N4 -32°; C8-C9-C10-F11 58°,0.000
2,O1-C2-C3-N4 131°; C8-C9-C10-F11 66°; C2 on C3 equatorial; Cl6 on C5 equatorial; C10 on C9 equatorial,0.023
3,O1-C2-C3-N4 15°; C8-C9-C10-F11 -67°,0.037
4,O1-C2-C3-N4 14°; C8-C9-C10-F11 -171°; hydrogen bond N4-H···O1 2.13 Å,0.057
5,O1-C2-C3-N4 27°; C8-C9-C10-F11 -58°; C2 on C3 equatorial; Cl6 on C5 equatorial; C10 on C9 equatorial,0.103

## CC(=O)[C@@]12CC[C@@]1(/C(=N/O)C(C)C)[C@@H](N(C)CC(C)(C)C)SC2

conformer,shape,energy above the lowest (eV)
1,C1-C2-C4-C5 157°; C6-C7-C8-N9 -94°; C8-N9-O10-H31 179°; C7-C8-C11-C12 116°; C7-C14-N15-C16 163°,0.000
2,C1-C2-C4-C5 150°; C6-C7-C8-N9 -93°; C8-N9-O10-H31 179°; C7-C8-C11-C12 -118°; C7-C14-N15-C16 -71°,0.091
3,C1-C2-C4-C5 -28°; C6-C7-C8-N9 -92°; C8-N9-O10-H31 178°; C7-C8-C11-C12 116°; C7-C14-N15-C16 -78°,0.105
4,C1-C2-C4-C5 145°; C6-C7-C8-N9 -108°; C8-N9-O10-H31 176°; C7-C8-C11-C12 16°; C7-C14-N15-C16 -64°,0.207
5,C1-C2-C4-C5 148°; C6-C7-C8-N9 -106°; C8-N9-O10-H31 176°; C7-C8-C11-C12 -109°; C7-C14-N15-C16 -61°,0.240

## CC(=O)[C@@]12CC[C@@]1(/C(=N/O)C(C)C)[C@H](N(C)CC(C)(C)C)SC2

conformer,shape,energy above the lowest (eV)
1,C1-C2-C4-C5 91°; C6-C7-C8-N9 -120°; C8-N9-O10-H31 180°; C7-C8-C11-C12 -111°; C7-C14-N15-C16 -90°,0.000
2,C1-C2-C4-C5 91°; C6-C7-C8-N9 -95°; C8-N9-O10-H31 178°; C7-C8-C11-C12 121°; C7-C14-N15-C16 -159°,0.169
3,C1-C2-C4-C5 92°; C6-C7-C8-N9 -124°; C8-N9-O10-H31 176°; C7-C8-C11-C12 14°; C7-C14-N15-C16 155°,0.219

## CC(=O)[C@@]12CC[C@@]1(/C(=N\O)C(C)C)[C@@H](N(C)CC(C)(C)C)SC2

conformer,shape,energy above the lowest (eV)
1,C1-C2-C4-C5 149°; C6-C7-C8-N9 79°; C8-N9-O10-H31 -178°; C7-C8-C11-C12 -112°; C7-C14-N15-C16 -69°,0.000
2,C1-C2-C4-C5 149°; C6-C7-C8-N9 80°; C8-N9-O10-H31 -177°; C7-C8-C11-C12 121°; C7-C14-N15-C16 -60°,0.024
3,C1-C2-C4-C5 140°; C6-C7-C8-N9 80°; C8-N9-O10-H31 -178°; C7-C8-C11-C12 -112°; C7-C14-N15-C16 -57°,0.029
4,C1-C2-C4-C5 -27°; C6-C7-C8-N9 79°; C8-N9-O10-H31 -179°; C7-C8-C11-C12 126°; C7-C14-N15-C16 -80°,0.051
5,C1-C2-C4-C5 148°; C6-C7-C8-N9 -88°; C8-N9-O10-H31 -180°; C7-C8-C11-C12 116°; C7-C14-N15-C16 -70°,0.140

## CC(=O)[C@@]12CC[C@@]1(/C(=N\O)C(C)C)[C@H](N(C)CC(C)(C)C)SC2

conformer,shape,energy above the lowest (eV)
1,C1-C2-C4-C5 91°; C6-C7-C8-N9 70°; C8-N9-O10-H31 39°; C7-C8-C11-C12 -101°; C7-C14-N15-C16 -79°; hydrogen bond O10-H···N15 1.80 Å,0.000
2,C1-C2-C4-C5 90°; C6-C7-C8-N9 69°; C8-N9-O10-H31 43°; C7-C8-C11-C12 -97°; C7-C14-N15-C16 150°; hydrogen bond O10-H···N15 1.84 Å,0.066
3,C1-C2-C4-C5 91°; C6-C7-C8-N9 67°; C8-N9-O10-H31 -177°; C7-C8-C11-C12 -92°; C7-C14-N15-C16 162°,0.167
4,C1-C2-C4-C5 90°; C6-C7-C8-N9 64°; C8-N9-O10-H31 48°; C7-C8-C11-C12 -163°; C7-C14-N15-C16 -83°; hydrogen bond O10-H···N15 1.88 Å,0.171
5,C1-C2-C4-C5 88°; C6-C7-C8-N9 55°; C8-N9-O10-H31 177°; C7-C8-C11-C12 -149°; C7-C14-N15-C16 81°,0.256

## OC[C@@H]1Cc2cccnc2C[C@H]1CO

conformer,shape,energy above the lowest (eV)
1,H15-O1-C2-C3 79°; O1-C2-C3-C4 67°; C11-C12-C13-O14 -160°; C12-C13-O14-H29 179°; hydrogen bond O1-H···O14 2.01 Å,0.000
2,H15-O1-C2-C3 -177°; O1-C2-C3-C4 -159°; C11-C12-C13-O14 67°; C12-C13-O14-H29 78°; hydrogen bond O14-H···O1 2.01 Å,0.029
3,H15-O1-C2-C3 81°; O1-C2-C3-C4 67°; C11-C12-C13-O14 -160°; C12-C13-O14-H29 92°; hydrogen bond O1-H···O14 2.04 Å,0.035
4,H15-O1-C2-C3 -78°; O1-C2-C3-C4 -164°; C11-C12-C13-O14 -163°; C12-C13-O14-H29 165°; hydrogen bond O1-H···O14 1.87 Å,0.037
5,H15-O1-C2-C3 -20°; O1-C2-C3-C4 -158°; C11-C12-C13-O14 70°; C12-C13-O14-H29 -168°; hydrogen bond O1-H···O14 1.93 Å,0.067